## Bonds broken and formed, calculated (isolated molecules, 298.15 K, bond dissociation enthalpies in kJ/mol, from a machine-learned potential, ±2 kJ/mol)

Fc1ccc(C2CCCCC2)cc1 + OO -> OC1CCC(c2ccc(F)cc2)CC1 + O: ΔH -272 kJ/mol
  broken: C-H in Fc1ccc(C2CCCCC2)cc1 415, O-O in OO 210
  formed: C-O in OC1CCC(c2ccc(F)cc2)CC1 401, H-O in O 496

CSc1cnccc1N + O -> CO + Nc1ccncc1S: ΔH 58 kJ/mol
  broken: C-S in CSc1cnccc1N 267, O-H in O 496
  formed: C-O in CO 384, S-H in Nc1ccncc1S 321

CC(=S)S(C)(=O)=O + CCl -> C + CS(=O)(=O)C(=S)CCl: ΔH 14 kJ/mol
  broken: H-C in CC(=S)S(C)(=O)=O 351, C-Cl in CCl 350
  formed: H-C in C 438, C-Cl in CS(=O)(=O)C(=S)CCl 249

NC(=O)C1CCCC1 + O -> OC1CCCC1 + NC=O: ΔH 65 kJ/mol
  broken: C-C in NC(=O)C1CCCC1 351, O-H in O 496
  formed: C-O in OC1CCCC1 389, C-H in NC=O 393

CC(O)C#N + OO -> CO + N#CC(O)O: ΔH -206 kJ/mol
  broken: C-C in CC(O)C#N 330, O-O in OO 210
  formed: C-O in CO 384, C-O in N#CC(O)O 362